Computed reaction energies (gas phase, 298.15 K, machine-learned potential, ±0.03 eV)

reaction: ΔH (eV)
C=CC(CCO)CC(C=C)C(N)=O + ClCl -> C=CC(CC(Cl)(C=C)CCO)C(N)=O + Cl: -1.282
C=CC(CCO)CC(C=C)C(N)=O + C=CC=C -> C=CC(CC(CCO)C1CC=CCC1)C(N)=O: -1.548
C=CC(CCO)CC(C=C)C1CO1 + Cl -> C=CC(CCO)CC(C(C)Cl)C1CO1: -0.651
C=CC(CCO)CC(C=C)C1CO1 + Br -> C=CC(CC(CCO)C(C)Br)C1CO1: -0.748
C=CC(CCO)CC(C=C)OC -> C=CC(CC=O)CC(C=C)OC + [H][H]: 0.790
C=CC(CCO)CC(C=C)OC -> C=CC(C=C)CC(C=C)OC + O: 0.413
C=CC(CCO)CC(C=C)SC + C -> C=C + C=CC(CC(C)CCO)SC: 0.165
C=CC(CCO)CC(C=C)SC + Br -> C=CC(CCO)CC(SC)C(C)Br: -0.748
C=CC(CCO)CC(C=C)c1ccc(Cl)cc1 + C=CC=C -> C=CC(CC(CCO)C1CC=CCC1)c1ccc(Cl)cc1: -1.574
C=CC(CCO)CC(C=C)c1ccc(Cl)cc1 + ClCl -> C=CC(CCO)CC(C=C)c1ccc(Cl)cc1Cl + Cl: -1.189
C=CC(CCl)CC(C=C)C(C)C + O -> C=CC(CCl)CC(C(C)C)C(C)O: -0.363
C=CC(CCl)CC(C=C)C(C)C + Br -> C=CC(CC(CCl)C(C)Br)C(C)C: -0.821
C=CC(CCl)CC(C=C)C1CO1 + Br -> C=CC(CCl)CC(C(C)Br)C1CO1: -0.815
C=CC(CCl)CC(C=C)C1CO1 + Cl -> C=CC(CC(CCl)CCCl)C1CO1: -0.639
C=CC(CCl)CC(C=C)N(C)C + C=CC=C -> C=CC(CC(CCl)C1CC=CCC1)N(C)C: -1.644
C=CC(CCl)CC(C=C)N(C)C + [H][H] -> C=CC(CC(CC)CCl)N(C)C: -1.226